# Computed enthalpies of homolysis (gas phase, 298.15 K, some bonds left out, ±2 kJ/mol)

## CS(=O)C(N)(O)Cc1ccncc1

bond: radicals formed; enthalpy of homolysis (kJ/mol)
C-H: CS(=O)C(N)(O)Cc1[c]cncc1 + [H]; 472.6
C-H: CS(=O)C(N)(O)Cc1c[c]ncc1 + [H]; 448.6
C-C: [CH2]C(N)(O)S(C)=O + [c]1ccncc1; 426.6
C-H: [CH2]S(=O)C(N)(O)Cc1ccncc1 + [H]; 423.0
C-O: CS(=O)[C](N)Cc1ccncc1 + [OH]; 399.3
C-H: CS(=O)C(N)(O)[CH]c1ccncc1 + [H]; 386.3
C-N: CS(=O)[C](O)Cc1ccncc1 + [NH2]; 362.9
C-C: CS(=O)[C](N)O + [CH2]c1ccncc1; 312.0
C-S: [CH3] + NC(O)(Cc1ccncc1)[S]=O; 236.8
C-S: C[S]=O + N[C](O)Cc1ccncc1; 222.2

## C=CCSc1nnsn1

C-H: [CH]=CCSc1nnsn1 + [H]; 468.1
C-H: C=[C]CSc1nnsn1 + [H]; 452.6
C-C: [CH]=C + [CH2]Sc1nnsn1; 396.2
C-S: C=CC[S] + [c]1nnsn1; 388.5
C-H: C=C[CH]Sc1nnsn1 + [H]; 347.9
C-S: [CH2]C=C + [S]c1nnsn1; 253.3

## N#CCS(=O)(=O)NCS

C-C: [C]#N + [CH2]S(=O)(=O)NCS; 494.0
N-H: N#CCS(=O)(=O)[N]CS + [H]; 429.4
C-H: N#C[CH]S(=O)(=O)NCS + [H]; 404.0
C-H: N#CCS(=O)(=O)N[CH]S + [H]; 393.7
S-H: N#CCS(=O)(=O)NC[S] + [H]; 369.0
C-N: N#CCS([NH])(=O)=O + [CH2]S; 358.1
N-S: N#CC[S](=O)=O + [NH]CS; 323.6
C-S: [CH2]NS(=O)(=O)CC#N + [SH]; 296.2
C-S: [CH2]C#N + O=[S](=O)NCS; 268.1

## C=CC=C(C(=O)C#N)c1ccc(N)cc1

C-C: C=CC=[C]C(=O)C#N + Nc1cc[c]cc1; 497.4
C-C: [CH]=C + [CH]=C(C(=O)C#N)c1ccc(N)cc1; 493.7
C-H: C=CC=C(C(=O)C#N)c1c[c]c(N)cc1 + [H]; 474.5
C-H: C=CC=C(C(=O)C#N)c1[c]cc(N)cc1 + [H]; 473.6
C-H: [CH]=CC=C(C(=O)C#N)c1ccc(N)cc1 + [H]; 468.8
C-C: C=CC=C([C]=O)c1ccc(N)cc1 + [C]#N; 441.8
C-N: C=CC=C(C(=O)C#N)c1cc[c]cc1 + [NH2]; 436.2
C-H: C=C[C]=C(C(=O)C#N)c1ccc(N)cc1 + [H]; 427.6
C-C: C=CC=[C]c1ccc(N)cc1 + N#C[C]=O; 391.2
C-H: C=[C]C=C(C(=O)C#N)c1ccc(N)cc1 + [H]; 390.0
N-H: C=CC=C(C(=O)C#N)c1ccc([NH])cc1 + [H]; 384.5